Computed positions (Å), relaxed molecules. Atoms in the order of the SMILES, hydrogens last

C[Si](C)(C)C=C=COC(F)(F)F

atom x y z
C1 1.039 -1.120 0.666
Si2 1.259 0.084 -0.733
C3 1.252 -0.787 -2.382
C4 2.835 1.062 -0.535
C5 -0.177 1.294 -0.714
C6 -1.129 1.218 0.178
C7 -2.039 1.116 1.110
O8 -3.212 0.380 0.872
C9 -3.401 -0.652 1.711
F10 -2.452 -1.583 1.598
F11 -4.565 -1.204 1.425
F12 -3.416 -0.270 2.993
H13 1.015 -0.609 1.629
H14 1.863 -1.835 0.685
H15 0.108 -1.680 0.564
H16 1.322 -0.075 -3.205
H17 2.099 -1.471 -2.461
H18 0.337 -1.366 -2.515
H19 2.939 1.807 -1.326
H20 2.857 1.584 0.422
H21 3.705 0.405 -0.580
H22 -0.245 2.082 -1.461
H23 -1.993 1.622 2.062

CN(C)[C@H]1C(=O)NC(=O)[C@H]1C(N)=O

atom x y z
C1 0.261 2.605 0.333
N2 0.298 1.153 0.431
C3 1.581 0.634 -0.011
C4 -0.856 0.534 -0.198
C5 -0.696 0.470 -1.723
O6 -0.728 1.380 -2.510
N7 -0.380 -0.846 -2.044
C8 -0.400 -1.709 -0.969
O9 -0.007 -2.852 -0.993
C10 -1.039 -0.948 0.181
C11 -0.660 -1.288 1.616
N12 0.273 -2.258 1.776
O13 -1.193 -0.696 2.529
H14 -0.684 2.969 0.730
H15 0.376 2.969 -0.695
H16 1.067 3.010 0.941
H17 1.630 -0.445 0.129
H18 1.808 0.870 -1.061
H19 2.359 1.076 0.608
H20 -1.731 1.123 0.061
H21 -0.067 -1.126 -2.961
H22 -2.107 -1.172 0.110
H23 0.471 -2.877 1.006
H24 0.426 -2.576 2.717

CC(=O)CCC[C@H](Cl)[N+](=O)[O-]

atom x y z
C1 -1.811 -1.680 1.220
C2 -1.364 -0.567 0.318
O3 -1.629 0.595 0.550
C4 -0.550 -0.959 -0.895
C5 0.063 0.219 -1.636
C6 1.342 0.817 -1.043
C7 1.194 1.618 0.231
Cl8 2.641 2.606 0.513
N9 1.048 0.764 1.476
O10 0.640 1.327 2.470
O11 1.350 -0.418 1.398
H12 -0.941 -2.028 1.782
H13 -2.190 -2.523 0.643
H14 -2.566 -1.322 1.913
H15 -1.236 -1.494 -1.559
H16 0.205 -1.686 -0.591
H17 0.319 -0.109 -2.644
H18 -0.689 1.002 -1.739
H19 1.748 1.518 -1.772
H20 2.099 0.049 -0.881
H21 0.330 2.271 0.246